Enthalpies of isomers (computed, isolated molecules, 298.15 K)

C15H17N3O (±3 kJ/mol):

| isomer | ΔH relative to the lowest isomer listed (kJ/mol) |
| --- | --- |
| c1ccc(CN[C@@H]2CCc3nnccc3OC2)cc1 | 0.0 |
| CN(C/C=N/[C@@H]1CCc2ccccc21)c1ccon1 | 59.7 |

C7H9NO3S (±0.9 kJ/mol):

| isomer | ΔH relative to the lowest isomer listed (kJ/mol) |
| --- | --- |
| C#CCCC(=O)O/N=C\[S@@](C)=O | 0.0 |
| C#CCCC(=O)O/N=C/[S@@](C)=O | 1.6 |